## Calculated tautomers (isolated molecules, 298.15 K, machine-learned potential, ±1.5 kJ/mol)

tautomer A: tautomer B, ΔH (A to B) (kJ/mol), ΔG (A to B) (kJ/mol), B at equilibrium (%)
N=CC(O)NCCF: NCC(=O)NCCF, -98.8, -100.2, >99
NCC(O)=NCCF: NCC(=O)NCCF, -57.9, -58.4, >99
NC=C(O)NCCF: NCC(=O)NCCF, -107.2, -108.1, >99